# Bond strengths (computed, gas phase, 298.15 K, some bonds left out, from a machine-learned potential, ±2 kJ/mol)

## CC(C(N)=O)C(=O)NC[N+](=O)[O-]

| bond | radicals formed | bond dissociation enthalpy (kJ/mol) |
| --- | --- | --- |
| N-H | CC(C([NH])=O)C(=O)NC[N+](=O)[O-] + [H] (hydrogen atom) | 481 |
| N-H | CC(C(N)=O)C(=O)[N]C[N+](=O)[O-] + [H] (hydrogen atom) | 476 |
| C-N | CC([C]=O)C(=O)NC[N+](=O)[O-] + [NH2] (amino radical) | 429 |
| C-H | [CH2]C(C(N)=O)C(=O)NC[N+](=O)[O-] + [H] (hydrogen atom) | 424 |
| C-N | CC(C([NH])=O)C(N)=O + [CH2][N+](=O)[O-] | 418 |
| C-N | CC([C]=O)C(N)=O + [NH]C[N+](=O)[O-] | 415 |
| C-H | CC(C(N)=O)C(=O)N[CH][N+](=O)[O-] + [H] (hydrogen atom) | 375 |
| C-H | C[C](C(N)=O)C(=O)NC[N+](=O)[O-] + [H] (hydrogen atom) | 373 |
| C-C | C[CH]C(N)=O + O=[C]NC[N+](=O)[O-] | 360 |
| C-C | [CH3] (methyl radical) + NC(=O)[CH]C(=O)NC[N+](=O)[O-] | 346 |
| C-C | C[CH]C(=O)NC[N+](=O)[O-] + N[C]=O | 344 |

## COc1ccc(CC(N)(C#N)C(F)(F)F)cc1

| bond | radicals formed | bond dissociation enthalpy (kJ/mol) |
| --- | --- | --- |
| C-F | COc1ccc(CC(N)(C#N)[C](F)F)cc1 + [F] (fluorine atom) | 531 |
| C-H | COc1[c]cc(CC(N)(C#N)C(F)(F)F)cc1 + [H] (hydrogen atom) | 473 |
| C-H | COc1c[c]c(CC(N)(C#N)C(F)(F)F)cc1 + [H] (hydrogen atom) | 472 |
| C-C | COc1cc[c]cc1 + [CH2]C(N)(C#N)C(F)(F)F | 451 |
| C-C | COc1ccc(C[C](N)C(F)(F)F)cc1 + [C]#N | 446 |
| N-H | COc1ccc(CC([NH])(C#N)C(F)(F)F)cc1 + [H] (hydrogen atom) | 438 |
| C-O | C[O] (methoxy radical) + N#CC(N)(Cc1cc[c]cc1)C(F)(F)F | 429 |
| C-H | [CH2]Oc1ccc(CC(N)(C#N)C(F)(F)F)cc1 + [H] (hydrogen atom) | 410 |
| C-H | COc1ccc([CH]C(N)(C#N)C(F)(F)F)cc1 + [H] (hydrogen atom) | 383 |
| C-N | COc1ccc(C[C](C#N)C(F)(F)F)cc1 + [NH2] (amino radical) | 341 |
| C-C | COc1ccc(C[C](N)C#N)cc1 + F[C](F)F | 336 |
| C-O | [CH3] (methyl radical) + N#CC(N)(Cc1ccc([O])cc1)C(F)(F)F | 278 |
| C-C | [CH2]c1ccc(OC)cc1 + N#C[C](N)C(F)(F)F | 270 |

## CC(=S)c1ccc([N+](=O)[O-])cc1

| bond | radicals formed | bond dissociation enthalpy (kJ/mol) |
| --- | --- | --- |
| C-H | CC(=S)c1c[c]c([N+](=O)[O-])cc1 + [H] (hydrogen atom) | 483 |
| C-H | CC(=S)c1[c]cc([N+](=O)[O-])cc1 + [H] (hydrogen atom) | 476 |
| C-C | C[C]=S + O=[N+]([O-])c1cc[c]cc1 | 412 |
| C-H | [CH2]C(=S)c1ccc([N+](=O)[O-])cc1 + [H] (hydrogen atom) | 353 |
| C-C | [CH3] (methyl radical) + O=[N+]([O-])c1ccc([C]=S)cc1 | 352 |
| C-N | CC(=S)c1cc[c]cc1 + O=[N+][O-] | 304 |

## OCNc1csnn1

| bond | radicals formed | bond dissociation enthalpy (kJ/mol) |
| --- | --- | --- |
| C-H | OCNc1[c]snn1 + [H] (hydrogen atom) | 500 |
| O-H | [O]CNc1csnn1 + [H] (hydrogen atom) | 451 |
| C-N | [NH]CO + [c]1csnn1 | 449 |
| C-H | O[CH]Nc1csnn1 + [H] (hydrogen atom) | 401 |
| N-H | OC[N]c1csnn1 + [H] (hydrogen atom) | 386 |
| C-O | [OH] (hydroxyl radical) + [CH2]Nc1csnn1 | 382 |
| C-N | [CH2]O + [NH]c1csnn1 | 321 |

## CC(=O)NC1CCCC(C)N1

| bond | radicals formed | bond dissociation enthalpy (kJ/mol) |
| --- | --- | --- |
| N-H | CC(=O)[N]C1CCCC(C)N1 + [H] (hydrogen atom) | 452 |
| C-H | [CH2]C1CCCC(NC(C)=O)N1 + [H] (hydrogen atom) | 425 |
| C-H | CC(=O)NC1CC[CH]C(C)N1 + [H] (hydrogen atom) | 422 |
| C-H | CC(=O)NC1[CH]CCC(C)N1 + [H] (hydrogen atom) | 418 |
| C-H | CC(=O)NC1C[CH]CC(C)N1 + [H] (hydrogen atom) | 411 |
| C-H | [CH2]C(=O)NC1CCCC(C)N1 + [H] (hydrogen atom) | 408 |
| C-N | C[C]=O (acetyl radical) + CC1CCCC([NH])N1 | 406 |
| N-H | CC(=O)NC1CCCC(C)[N]1 + [H] (hydrogen atom) | 395 |
| C-H | CC(=O)N[C]1CCCC(C)N1 + [H] (hydrogen atom) | 386 |
| C-N | CC([NH])=O + CC1CCC[CH]N1 | 385 |
| C-H | C[C]1CCCC(NC(C)=O)N1 + [H] (hydrogen atom) | 384 |
| C-C | [CH3] (methyl radical) + CC1CCCC(N[C]=O)N1 | 368 |
| C-C | CC(=O)NC1CCC[CH]N1 + [CH3] (methyl radical) | 353 |

## CCc1ncc(C(N)=O)cn1

| bond | radicals formed | bond dissociation enthalpy (kJ/mol) |
| --- | --- | --- |
| N-H | CCc1ncc(C([NH])=O)cn1 + [H] (hydrogen atom) | 464 |
| C-H | CCc1n[c]c(C(N)=O)cn1 + [H] (hydrogen atom) | 433 |
| C-C | [CH2]C (ethyl radical) + NC(=O)c1cn[c]nc1 | 429 |
| C-H | [CH2]Cc1ncc(C(N)=O)cn1 + [H] (hydrogen atom) | 428 |
| C-C | CCc1nc[c]cn1 + N[C]=O | 424 |
| C-N | CCc1ncc([C]=O)cn1 + [NH2] (amino radical) | 413 |
| C-H | C[CH]c1ncc(C(N)=O)cn1 + [H] (hydrogen atom) | 367 |
| C-C | [CH3] (methyl radical) + [CH2]c1ncc(C(N)=O)cn1 | 335 |